Computed acidities (gas phase, 298.15 K, ±2 kJ/mol)

O=[N+]([O-])C[SiH2]c1ccco1

| ion formed | atom | deprotonation enthalpy (kJ/mol) |
| --- | --- | --- |
| O=[N+]([O-])[CH-][SiH2]c1ccco1 | C | 1414.5 |

OB(O)C[SiH2]Cc1ccccc1

| ion formed | atom | deprotonation enthalpy (kJ/mol) |
| --- | --- | --- |
| [O-]B(O)C[SiH2]Cc1ccccc1 | O | 1461.5 |

OB(O)C[SiH3]

| ion formed | atom | deprotonation enthalpy (kJ/mol) |
| --- | --- | --- |
| [O-]B(O)C[SiH3] | O | 1478.8 |